Proton affinities, computed (isolated molecules, 298.15 K, from a machine-learned potential, ±0.5 kcal/mol):

**CP(C)NC(=O)NN**

| ion formed | atom | proton affinity (kcal/mol) |
| --- | --- | --- |
| C[PH+](C)NC(=O)NN | P | 231.8 |
| CP(C)NC(=[OH+])NN | O | 223.9 |
| CP(C)NC(=O)N[NH3+] | N | 214.7 |

**CS(=O)(=O)NC(N)=O**

| ion formed | atom | proton affinity (kcal/mol) |
| --- | --- | --- |
| CS(=O)(=O)NC(N)=[OH+] | O | 203.6 |